## Computed conformers (gas phase, atoms numbered as in the SMILES, hydrogens last, machine-learned potential, ±0.4 kJ/mol)

### CC(C)(CCC1CCCCC1)c1ccccc1B(O)O

conformer: shape, relative energy (kJ/mol)
1: C1-C2-C4-C5 -177°; C2-C4-C5-C6 -166°; C4-C5-C6-C7 175°; C1-C2-C12-C13 -97°; C16-C17-B18-O19 108°; C5 on C6 equatorial, 0.00
2: C1-C2-C4-C5 -63°; C2-C4-C5-C6 -167°; C4-C5-C6-C7 178°; C1-C2-C12-C13 155°; C16-C17-B18-O19 100°; C5 on C6 axial, 8.81
3: C1-C2-C4-C5 -56°; C2-C4-C5-C6 -173°; C4-C5-C6-C7 70°; C1-C2-C12-C13 -22°; C16-C17-B18-O19 73°; C5 on C6 equatorial, 9.23
4: C1-C2-C4-C5 -54°; C2-C4-C5-C6 178°; C4-C5-C6-C7 166°; C1-C2-C12-C13 136°; C16-C17-B18-O19 -61°, 25.59
5: C1-C2-C4-C5 62°; C2-C4-C5-C6 177°; C4-C5-C6-C7 -70°; C1-C2-C12-C13 21°; C16-C17-B18-O19 114°, 42.71

### OC[C@]12CCC[C@@H]1CCC2

1: H11-O1-C2-C3 63°; O1-C2-C3-C4 -74°, 0.00
2: H11-O1-C2-C3 178°; O1-C2-C3-C4 -70°, 0.53
3: H11-O1-C2-C3 -173°; O1-C2-C3-C4 49°, 6.10

### OC[C@]12CCC[C@H]1CCC2

1: H11-O1-C2-C3 -60°; O1-C2-C3-C4 -66°, 0.00
2: H11-O1-C2-C3 -179°; O1-C2-C3-C4 -68°, 1.53
3: H11-O1-C2-C3 -64°; O1-C2-C3-C4 -61°, 7.22
4: H11-O1-C2-C3 179°; O1-C2-C3-C4 -65°, 7.46
5: H11-O1-C2-C3 66°; O1-C2-C3-C4 53°, 10.14

### N#Cc1ccc(CC(=O)[C@@H](O)c2ccco2)cc1

1: C5-C6-C7-C8 -117°; C6-C7-C8-O9 -83°; C7-C8-C10-O11 -180°; C8-C10-O11-H24 3°; C8-C10-C12-C13 121°; hydrogen bond O11-H···O9 2.00 Å, 0.00
2: C5-C6-C7-C8 108°; C6-C7-C8-O9 107°; C7-C8-C10-O11 178°; C8-C10-O11-H24 -1°; C8-C10-C12-C13 -96°; hydrogen bond O11-H···O9 1.97 Å, 3.93
3: C5-C6-C7-C8 92°; C6-C7-C8-O9 8°; C7-C8-C10-O11 -177°; C8-C10-O11-H24 -4°; C8-C10-C12-C13 -95°; hydrogen bond O11-H···O9 1.97 Å, 7.74
4: C5-C6-C7-C8 -91°; C6-C7-C8-O9 -11°; C7-C8-C10-O11 176°; C8-C10-O11-H24 2°; C8-C10-C12-C13 -94°; hydrogen bond O11-H···O9 1.96 Å, 7.93

### C=C/C=N/C(F)(F)F

1: C1-C2-C3-N4 -180°; C3-N4-C5-F6 180°, 0.00
2: C1-C2-C3-N4 -1°; C3-N4-C5-F6 -179°, 10.75

### C=Cc1nnsc1[C@@H](Br)Oc1cccc(C(F)F)c1

1: C1-C2-C3-N4 -4°; S6-C7-C8-Br9 -102°; C7-C8-O10-C11 171°; C8-O10-C11-C12 -63°; C14-C15-C16-F17 -27°, 0.00
2: C1-C2-C3-N4 -1°; S6-C7-C8-Br9 107°; C7-C8-O10-C11 163°; C8-O10-C11-C12 5°; C14-C15-C16-F17 -157°, 0.77
3: C1-C2-C3-N4 1°; S6-C7-C8-Br9 108°; C7-C8-O10-C11 163°; C8-O10-C11-C12 5°; C14-C15-C16-F17 147°, 1.00
4: C1-C2-C3-N4 0°; S6-C7-C8-Br9 108°; C7-C8-O10-C11 163°; C8-O10-C11-C12 -174°; C14-C15-C16-F17 -148°, 1.03
5: C1-C2-C3-N4 -4°; S6-C7-C8-Br9 -91°; C7-C8-O10-C11 80°; C8-O10-C11-C12 -7°; C14-C15-C16-F17 -153°, 7.93